Computed heats of reaction (gas phase, 298.15 K, from a machine-learned potential, ±2 kJ/mol)

reaction,type,reaction enthalpy (kJ/mol)
C=C=CC(C)=O + O (water) -> C=C=CC(C)(O)O,hydration of the carbonyl group,-3.9
C=C=CC(C)C + Br (hydrogen bromide) -> C=CC(Br)C(C)C,addition of hydrogen bromide to the C=C bond,-114.8
C=C=CC(F)F + O (water) -> CC(O)=CC(F)F,addition of water to the C=C bond,-121.8